Bond lengths and angles, computed (isolated molecules, atoms numbered as in the SMILES, hydrogens last)

**CC(C)(C)[C@H]1N(CC#N)[C@@H](CO)CC[C@@]1(S)C(C)(C)Cl**

| bond | length (Å) |
| --- | --- |
| C1-C2 | 1.538 |
| C2-C3 | 1.541 |
| C2-C4 | 1.537 |
| C2-C5 | 1.573 |
| C5-N6 | 1.485 |
| N6-C7 | 1.437 |
| C7-C8 | 1.478 |
| C8#N9 | 1.157 |
| N6-C10 | 1.464 |
| C10-C11 | 1.527 |
| C11-O12 | 1.413 |
| C10-C13 | 1.536 |
| C13-C14 | 1.520 |
| C14-C15 | 1.563 |
| C15-S16 | 1.838 |
| C15-C17 | 1.558 |
| C17-C18 | 1.526 |
| C17-C19 | 1.523 |
| C17-Cl20 | 1.827 |
| C15-C5 | 1.591 |
| C1-H21 | 1.085 |
| C1-H22 | 1.087 |
| C1-H23 | 1.091 |
| C3-H24 | 1.086 |
| C3-H25 | 1.091 |
| C3-H26 | 1.090 |
| C4-H27 | 1.086 |
| C4-H28 | 1.089 |
| C4-H29 | 1.091 |
| C5-H30 | 1.096 |
| C7-H31 | 1.098 |
| C7-H32 | 1.080 |
| C10-H33 | 1.105 |
| C11-H34 | 1.091 |
| C11-H35 | 1.093 |
| O12-H36 | 0.961 |
| C13-H37 | 1.089 |
| C13-H38 | 1.090 |
| C14-H39 | 1.089 |
| C14-H40 | 1.086 |
| S16-H41 | 1.333 |
| C18-H42 | 1.088 |
| C18-H43 | 1.088 |
| C18-H44 | 1.087 |
| C19-H45 | 1.089 |
| C19-H46 | 1.088 |
| C19-H47 | 1.085 |

| angle | value (degrees) |
| --- | --- |
| C1-C2-C3 | 109.4 |
| C1-C2-C4 | 105.3 |
| C1-C2-C5 | 120.6 |
| C3-C2-C4 | 104.4 |
| C3-C2-C5 | 106.5 |
| C4-C2-C5 | 109.6 |
| C2-C5-N6 | 117.2 |
| C2-C5-C15 | 125.6 |
| N6-C5-C15 | 105.2 |
| C5-N6-C7 | 123.8 |
| C5-N6-C10 | 110.6 |
| C7-N6-C10 | 114.5 |
| N6-C7-C8 | 110.8 |
| C7-C8-N9 | 177.1 |

**CC(C)(C)[C@H](c1cnc(Cl)cn1)[C@]1(C)CC[C@H](C(F)(F)F)N1**

| bond | length (Å) |
| --- | --- |
| C1-C2 | 1.529 |
| C2-C3 | 1.536 |
| C2-C4 | 1.535 |
| C2-C5 | 1.572 |
| C5-C6 | 1.510 |
| C6:C7 | 1.393 |
| C7:N8 | 1.335 |
| N8:C9 | 1.317 |
| C9-Cl10 | 1.725 |
| C9:C11 | 1.393 |
| C11:N12 | 1.326 |
| C5-C13 | 1.563 |
| C13-C14 | 1.530 |
| C13-C15 | 1.543 |
| C15-C16 | 1.527 |
| C16-C17 | 1.534 |
| C17-C18 | 1.517 |
| C18-F19 | 1.342 |
| C18-F20 | 1.340 |
| C18-F21 | 1.339 |
| C17-N22 | 1.459 |
| N12:C6 | 1.342 |
| N22-C13 | 1.479 |
| C1-H23 | 1.089 |
| C1-H24 | 1.088 |
| C1-H25 | 1.092 |
| C3-H26 | 1.090 |
| C3-H27 | 1.092 |
| C3-H28 | 1.088 |
| C4-H29 | 1.084 |
| C4-H30 | 1.092 |
| C4-H31 | 1.091 |
| C5-H32 | 1.096 |
| C7-H33 | 1.083 |
| C11-H34 | 1.081 |
| C14-H35 | 1.085 |
| C14-H36 | 1.090 |
| C14-H37 | 1.090 |
| C15-H38 | 1.090 |
| C15-H39 | 1.089 |
| C16-H40 | 1.088 |
| C16-H41 | 1.088 |
| C17-H42 | 1.092 |
| N22-H43 | 1.011 |

| angle | value (degrees) |
| --- | --- |
| C1-C2-C3 | 108.3 |
| C1-C2-C4 | 109.5 |
| C1-C2-C5 | 113.6 |
| C3-C2-C4 | 105.6 |
| C3-C2-C5 | 108.8 |
| C4-C2-C5 | 110.8 |
| C2-C5-C6 | 111.1 |
| C2-C5-C13 | 119.6 |
| C6-C5-C13 | 110.2 |
| C5-C6-C7 | 121.3 |
| C5-C6-N12 | 119.0 |
| C7-C6-N12 | 119.7 |
| C6-C7-N8 | 123.0 |
| C7-N8-C9 | 115.8 |

**COc1ccc(CN)cc1**

| bond | length (Å) |
| --- | --- |
| C1-O2 | 1.413 |
| O2-C3 | 1.361 |
| C3:C4 | 1.398 |
| C4:C5 | 1.382 |
| C5:C6 | 1.400 |
| C6-C7 | 1.505 |
| C7-N8 | 1.463 |
| C6:C9 | 1.386 |
| C9:C10 | 1.397 |
| C10:C3 | 1.389 |
| C1-H11 | 1.091 |
| C1-H12 | 1.085 |
| C1-H13 | 1.091 |
| C4-H14 | 1.081 |
| C5-H15 | 1.081 |
| C7-H16 | 1.092 |
| C7-H17 | 1.096 |
| N8-H18 | 1.011 |
| N8-H19 | 1.012 |
| C9-H20 | 1.083 |
| C10-H21 | 1.079 |

| angle | value (degrees) |
| --- | --- |
| C1-O2-C3 | 116.8 |
| O2-C3-C4 | 115.7 |
| O2-C3-C10 | 124.5 |
| C4-C3-C10 | 119.8 |
| C3-C4-C5 | 120.2 |
| C4-C5-C6 | 121.0 |
| C5-C6-C7 | 120.6 |
| C5-C6-C9 | 118.2 |
| C7-C6-C9 | 121.2 |
| C6-C7-N8 | 110.7 |
| C6-C9-C10 | 121.7 |
| C9-C10-C3 | 119.2 |

**CS[C@]1(NC(=O)C2(NC(C)=O)CCCC2)COC[C@@H]2CCCC[C@H]21**

| bond | length (Å) |
| --- | --- |
| C1-S2 | 1.803 |
| S2-C3 | 1.823 |
| C3-N4 | 1.464 |
| N4-C5 | 1.351 |
| C5=O6 | 1.224 |
| C5-C7 | 1.539 |
| C7-N8 | 1.447 |
| N8-C9 | 1.351 |
| C9-C10 | 1.509 |
| C9=O11 | 1.224 |
| C7-C12 | 1.561 |
| C12-C13 | 1.531 |
| C13-C14 | 1.528 |
| C14-C15 | 1.529 |
| C3-C16 | 1.534 |
| C16-O17 | 1.404 |
| O17-C18 | 1.424 |
| C18-C19 | 1.530 |
| C19-C20 | 1.527 |
| C20-C21 | 1.523 |
| C21-C22 | 1.525 |
| C22-C23 | 1.525 |
| C23-C24 | 1.525 |
| C24-C3 | 1.559 |
| C15-C7 | 1.555 |
| C24-C19 | 1.531 |
| C1-H25 | 1.087 |
| C1-H26 | 1.088 |
| C1-H27 | 1.089 |
| N4-H28 | 1.006 |
| N8-H29 | 1.009 |
| C10-H30 | 1.088 |
| C10-H31 | 1.088 |
| C10-H32 | 1.087 |
| C12-H33 | 1.091 |
| C12-H34 | 1.087 |
| C13-H35 | 1.088 |
| C13-H36 | 1.089 |
| C14-H37 | 1.095 |
| C14-H38 | 1.089 |
| C15-H39 | 1.088 |
| C15-H40 | 1.090 |
| C16-H41 | 1.093 |
| C16-H42 | 1.088 |
| C18-H43 | 1.090 |
| C18-H44 | 1.095 |
| C19-H45 | 1.092 |
| C20-H46 | 1.095 |
| C20-H47 | 1.093 |
| C21-H48 | 1.094 |
| C21-H49 | 1.091 |
| C22-H50 | 1.094 |
| C22-H51 | 1.091 |
| C23-H52 | 1.092 |
| C23-H53 | 1.093 |
| C24-H54 | 1.097 |

| angle | value (degrees) |
| --- | --- |
| C1-S2-C3 | 102.8 |
| S2-C3-N4 | 106.2 |
| S2-C3-C16 | 111.7 |
| S2-C3-C24 | 104.4 |
| N4-C3-C16 | 110.0 |
| N4-C3-C24 | 115.0 |
| C16-C3-C24 | 109.5 |
| C3-N4-C5 | 127.1 |
| N4-C5-O6 | 123.9 |
| N4-C5-C7 | 114.4 |
| O6-C5-C7 | 121.7 |
| C5-C7-N8 | 104.2 |
| C5-C7-C12 | 111.1 |
| C5-C7-C15 | 111.0 |

**CS[C@]1(NC(=O)C2(NC(C)=O)CCCC2)COC[C@@H]2CCCC[C@@H]21**

| bond | length (Å) |
| --- | --- |
| C1-S2 | 1.802 |
| S2-C3 | 1.833 |
| C3-N4 | 1.453 |
| N4-C5 | 1.353 |
| C5=O6 | 1.219 |
| C5-C7 | 1.547 |
| C7-N8 | 1.452 |
| N8-C9 | 1.366 |
| C9-C10 | 1.506 |
| C9=O11 | 1.219 |
| C7-C12 | 1.538 |
| C12-C13 | 1.546 |
| C13-C14 | 1.544 |
| C14-C15 | 1.528 |
| C3-C16 | 1.530 |
| C16-O17 | 1.414 |
| O17-C18 | 1.424 |
| C18-C19 | 1.523 |
| C19-C20 | 1.529 |
| C20-C21 | 1.525 |
| C21-C22 | 1.523 |
| C22-C23 | 1.526 |
| C23-C24 | 1.532 |
| C24-C3 | 1.544 |
| C15-C7 | 1.537 |
| C24-C19 | 1.540 |
| C1-H25 | 1.088 |
| C1-H26 | 1.088 |
| C1-H27 | 1.087 |
| N4-H28 | 1.005 |
| N8-H29 | 1.007 |
| C10-H30 | 1.090 |
| C10-H31 | 1.088 |
| C10-H32 | 1.086 |
| C12-H33 | 1.087 |
| C12-H34 | 1.089 |
| C13-H35 | 1.088 |
| C13-H36 | 1.091 |
| C14-H37 | 1.088 |
| C14-H38 | 1.089 |
| C15-H39 | 1.090 |
| C15-H40 | 1.093 |
| C16-H41 | 1.092 |
| C16-H42 | 1.090 |
| C18-H43 | 1.096 |
| C18-H44 | 1.089 |
| C19-H45 | 1.092 |
| C20-H46 | 1.093 |
| C20-H47 | 1.093 |
| C21-H48 | 1.093 |
| C21-H49 | 1.091 |
| C22-H50 | 1.091 |
| C22-H51 | 1.094 |
| C23-H52 | 1.093 |
| C23-H53 | 1.090 |
| C24-H54 | 1.091 |

| angle | value (degrees) |
| --- | --- |
| C1-S2-C3 | 101.2 |
| S2-C3-N4 | 112.1 |
| S2-C3-C16 | 108.9 |
| S2-C3-C24 | 109.4 |
| N4-C3-C16 | 105.7 |
| N4-C3-C24 | 111.2 |
| C16-C3-C24 | 109.4 |
| C3-N4-C5 | 126.7 |
| N4-C5-O6 | 124.0 |
| N4-C5-C7 | 116.0 |
| O6-C5-C7 | 119.9 |
| C5-C7-N8 | 107.6 |
| C5-C7-C12 | 115.7 |
| C5-C7-C15 | 108.6 |

**C#C/C=C\N(C)CC#N**

| bond | length (Å) |
| --- | --- |
| C1#C2 | 1.209 |
| C2-C3 | 1.421 |
| C3=C4 | 1.350 |
| C4-N5 | 1.380 |
| N5-C6 | 1.454 |
| N5-C7 | 1.444 |
| C7-C8 | 1.478 |
| C8#N9 | 1.156 |
| C1-H10 | 1.062 |
| C3-H11 | 1.081 |
| C4-H12 | 1.081 |
| C6-H13 | 1.088 |
| C6-H14 | 1.087 |
| C6-H15 | 1.094 |
| C7-H16 | 1.085 |
| C7-H17 | 1.089 |

| angle | value (degrees) |
| --- | --- |
| C1-C2-C3 | 176.1 |
| C2-C3-C4 | 129.0 |
| C3-C4-N5 | 131.1 |
| C4-N5-C6 | 116.1 |
| C4-N5-C7 | 119.9 |
| C6-N5-C7 | 113.9 |
| N5-C7-C8 | 112.6 |
| C7-C8-N9 | 177.1 |